# Bonds broken and formed, calculated (gas phase, 298.15 K, bond dissociation enthalpies in kcal/mol, ±0.6 kcal/mol)

NCN1CCOC(C2CC2)C1 + OO (hydrogen peroxide) → NCN1CCOC(O)C1 + OC1CC1 (hydroxycyclopropane): ΔH -54.8 kcal/mol
  broken: C-C in NCN1CCOC(C2CC2)C1 98.2, O-O in OO (hydrogen peroxide) 50.1
  formed: C-O in NCN1CCOC(O)C1 100.4, C-O in OC1CC1 (hydroxycyclopropane) 102.7